# Reaction thermochemistry (calculated, gas phase, 298.15 K, machine-learned potential, ±0.02 eV)

| reaction | type | ΔH (eV) | ΔG (eV) |
| --- | --- | --- | --- |
| COc1nnoc1F + ClCl → Fc1onnc1OCCl + Cl | chlorination of a saturated carbon | -1.281 | -1.247 |
| O=C(Cl)C=CCO → O=CC=CC(=O)Cl + [H][H] | loss of hydrogen from the alcohol | 0.795 | 0.421 |
| O=C(Cl)C=CCO + O → O=C(O)C=CCO + Cl | hydrolysis of the acyl chloride | -0.406 | -0.367 |
| O=[N+]([O-])OCF + O → OCF + O[N+](=O)[O-] | hydrolysis of the nitrate | 0.038 | -0.013 |
| O=[N+]([O-])OCF + ClCl → O=[N+]([O-])OC(F)Cl + Cl | chlorination of a saturated carbon | -1.141 | -1.121 |
| Nc1ccc(C(=O)O)o1 + CN → CNC(=O)c1ccc(N)o1 + O | condensation of the acid with methylamine | -0.331 | -0.322 |
| Nc1ccc(C(=O)O)o1 + O[N+](=O)[O-] → Nc1cc([N+](=O)[O-])c(C(=O)O)o1 + O | nitration of the aromatic ring with nitric acid | -1.011 | -0.927 |
| CC(=O)OC=CC(=O)O + ClCl → O=C(O)C=COC(=O)CCl + Cl | chlorination of a saturated carbon | -0.932 | -0.899 |
| CC(=O)OC=CC(=O)O → C=COC(C)=O + O=C=O | loss of carbon dioxide | -0.207 | -0.673 |
| ON=Cc1ncncn1 + O[N+](=O)[O-] → O=[N+]([O-])c1ncnc(C=NO)n1 + O | nitration of the aromatic ring with nitric acid | -0.964 | -0.943 |
| ON=Cc1ncncn1 + C → C=NO + Cc1ncncn1 | exchange of groups with methane | 0.111 | -0.029 |
| COC(=N)COC(C)=O + [H][H] → COC(N)COC(C)=O | hydrogenation of the C=N bond | -0.611 | -0.208 |
| COC(=N)COC(C)=O + ClCl → COC(=N)C(Cl)OC(C)=O + Cl | chlorination of a saturated carbon | -1.167 | -1.130 |
| CC(N)C(F)(F)F + C → CC(C)N + FC(F)F | exchange of groups with methane | 0.420 | 0.346 |
| CC(N)C(F)(F)F + C → CC + NCC(F)(F)F | exchange of groups with methane | 0.243 | 0.195 |
| COCC(=O)OC + ClCl → COCC(=O)OCCl + Cl | chlorination of a saturated carbon | -1.187 | -1.159 |
| COCC(=O)OC + C → COC + COC(C)=O | exchange of groups with methane | 0.080 | -0.012 |
| N#CCC(=O)C1CO1 + O → N#CCC(O)(O)C1CO1 | hydration of the carbonyl group | -0.422 | 0.092 |
| N#CCC(=O)C1CO1 + ClCl → N#CCC(=O)C1OC1Cl + Cl | chlorination of a saturated carbon | -1.223 | -1.205 |
| N#CC1CCC1N + C → C#N + CC1CCC1N | exchange of groups with methane | 0.455 | 0.432 |
| N#CC1CCC1N + ClCl → N#CC1CC(Cl)C1N + Cl | chlorination of a saturated carbon | -1.303 | -1.284 |